Conformers (calculated, isolated molecules, atoms numbered as in the SMILES, hydrogens last, ±0.1 kcal/mol)

CC(=O)N[C@H](B(O)O)c1ccccc1

conformer	shape	ΔE (kcal/mol)
1	C1-C2-N4-C5 -172°; C2-N4-C5-B6 -69°; N4-C5-B6-O7 54°; C5-B6-O7-H20 -2°; C5-B6-O8-H21 -178°; hydrogen bond O7-H···O3 1.77 Å	0.00
2	C1-C2-N4-C5 179°; C2-N4-C5-B6 31°; N4-C5-B6-O7 -129°; C5-B6-O7-H20 16°; C5-B6-O8-H21 178°	0.62
3	C1-C2-N4-C5 -172°; C2-N4-C5-B6 -71°; N4-C5-B6-O7 54°; C5-B6-O7-H20 0°; C5-B6-O8-H21 2°; hydrogen bond O7-H···O3 1.80 Å	1.33

CC(=O)N[C@H](CC(=O)O)c1ccccc1

conformer	shape	ΔE (kcal/mol)
1	C1-C2-N4-C5 -175°; C2-N4-C5-C6 -146°; N4-C5-C6-C7 -61°; C5-C6-C7-O8 37°; C6-C7-O9-H23 -178°; hydrogen bond N4-H···O8 2.13 Å	0.00
2	C1-C2-N4-C5 -173°; C2-N4-C5-C6 -74°; N4-C5-C6-C7 171°; C5-C6-C7-O8 -19°; C6-C7-O9-H23 178°	0.90
3	C1-C2-N4-C5 -177°; C2-N4-C5-C6 -67°; N4-C5-C6-C7 126°; C5-C6-C7-O8 117°; C6-C7-O9-H23 -1°; hydrogen bond O9-H···O3 1.75 Å	1.42
4	C1-C2-N4-C5 -175°; C2-N4-C5-C6 -74°; N4-C5-C6-C7 180°; C5-C6-C7-O8 135°; C6-C7-O9-H23 -179°	1.66
5	C1-C2-N4-C5 172°; C2-N4-C5-C6 -78°; N4-C5-C6-C7 -73°; C5-C6-C7-O8 -139°; C6-C7-O9-H23 -180°	1.89

CC(=O)N[C@H](CN)c1ccccc1

conformer	shape	ΔE (kcal/mol)
1	C1-C2-N4-C5 173°; C2-N4-C5-C6 -167°; N4-C5-C6-N7 52°; C5-C6-N7-H21 70°; N4-C5-C8-C9 47°	0.00
2	C1-C2-N4-C5 -176°; C2-N4-C5-C6 -80°; N4-C5-C6-N7 174°; C5-C6-N7-H21 -63°; N4-C5-C8-C9 -120°	0.36
3	C1-C2-N4-C5 14°; C2-N4-C5-C6 -167°; N4-C5-C6-N7 -58°; C5-C6-N7-H21 169°; N4-C5-C8-C9 23°	0.39
4	C1-C2-N4-C5 -170°; C2-N4-C5-C6 -99°; N4-C5-C6-N7 55°; C5-C6-N7-H21 -63°; N4-C5-C8-C9 -119°	0.61
5	C1-C2-N4-C5 -175°; C2-N4-C5-C6 -144°; N4-C5-C6-N7 178°; C5-C6-N7-H21 -62°; N4-C5-C8-C9 84°	1.13